**Calculated enthalpies of isomers of C11H16N2O (isolated molecules, 298.15 K, from a machine-learned potential, ±3 kJ/mol)**

isomer,ΔH relative to the lowest isomer listed (kJ/mol)
C/N=C(\COc1ccccc1)N(C)C,80.2
C/N=C(/CCN)c1ccc(OC)cc1,55.5
CO/C(CN)=N/Cc1ccc(C)cc1,15.8
CO/C(Cc1ccc(C)cc1)=N/CN,0.0